# Geometry (computed, gas phase, Å, at the energy minimum)

40
C12H20F3N3OS
C 1.21 -1.56 1.67
H -3.28 1.19 0.40
H 2.73 2.64 -0.42
H 3.11 -1.19 2.69
O -1.00 -2.26 0.19
F -0.71 -1.97 3.01
H -1.52 0.79 -3.11
C -0.58 -1.12 0.06
H 0.45 1.41 1.04
C -3.58 -0.59 -0.80
C 2.32 0.16 -1.43
H 3.24 1.03 1.08
H -0.55 0.55 -1.06
H 3.34 0.24 -1.04
C 2.62 -0.96 1.75
N 1.37 1.02 -0.74
C 1.75 2.42 -0.86
H -2.08 -1.58 -2.02
N -1.16 -0.19 -0.75
H -4.92 1.06 -0.27
H 1.99 -0.87 -1.35
C -3.86 0.87 -0.46
F 1.22 -2.43 3.85
H 1.19 -2.58 1.30
H 3.21 -1.37 0.94
H 1.78 2.70 -1.91
C 2.39 0.54 1.55
C -2.28 -0.59 -1.59
H -4.37 -0.99 -1.43
H -3.07 0.03 -3.49
H -3.49 -1.20 0.09
N 0.53 -0.67 0.76
C 0.55 -1.59 3.04
H 2.34 0.44 -2.48
H 1.00 3.04 -0.37
C 1.14 0.65 0.65
C -2.47 0.44 -2.69
H 2.21 1.03 2.50
S -3.34 1.85 -1.92
F 0.58 -0.38 3.64

Structure: CN(C)[C@@H]1CC[C@@H](C(F)(F)F)N1C(=O)N[C@H]1CCSC1

40
C12H20F3N3OS
H -2.01 -0.60 4.92
H -0.91 0.74 0.39
N -0.37 0.51 1.22
H -2.68 -0.71 1.94
C -1.06 -0.50 -2.28
C 2.36 -1.06 -0.58
H 1.01 1.65 -0.76
C -0.87 1.89 -2.44
H -2.45 1.96 1.77
H 3.68 -0.76 -2.30
F 1.54 -2.52 -2.28
S -2.99 1.44 4.07
C 1.86 0.47 -2.37
H -0.24 0.51 3.27
C 2.13 -2.48 -1.07
H -2.14 -0.44 -2.36
H -1.95 1.95 -2.60
N 1.10 -0.39 -0.31
F 1.37 -3.19 -0.24
H 2.14 1.41 -2.84
H -0.55 2.79 -1.92
H -0.65 -0.64 -3.29
C -1.95 -0.66 2.76
H 2.94 -1.16 0.34
O 1.25 -0.94 1.91
H -0.79 -1.36 -1.67
C -1.02 0.52 2.51
H 1.46 -0.19 -3.13
C -1.87 1.78 2.68
H 3.64 0.56 -1.14
H -0.39 1.86 -3.43
C 0.83 0.69 -1.25
C 3.03 -0.19 -1.64
C 0.69 -0.32 1.02
F 3.30 -3.12 -1.19
H -3.59 -0.90 4.18
H -1.27 2.65 2.90
N -0.58 0.72 -1.63
H -1.39 -1.59 2.79
C -2.65 -0.36 4.07

Structure: CN(C)[C@@H]1CC[C@H](C(F)(F)F)N1C(=O)N[C@@H]1CCSC1